Conformers, computed (gas phase, atoms numbered as in the SMILES, hydrogens last, from a machine-learned potential, ±0.004 eV):

**O=C(Cc1ccc(C(F)(F)F)cc1)OCF**

conformer: shape | relative energy (eV)
1: O1-C2-C3-C4 -99°; C2-C3-C4-C5 -101°; C6-C7-C8-F9 -89°; O1-C2-O14-C15 -1°; C2-O14-C15-F16 -84° | 0.000
2: O1-C2-C3-C4 -95°; C2-C3-C4-C5 68°; C6-C7-C8-F9 -41°; O1-C2-O14-C15 -1°; C2-O14-C15-F16 -84° | 0.001
3: O1-C2-C3-C4 -95°; C2-C3-C4-C5 -104°; C6-C7-C8-F9 155°; O1-C2-O14-C15 5°; C2-O14-C15-F16 83° | 0.007
4: O1-C2-C3-C4 92°; C2-C3-C4-C5 100°; C6-C7-C8-F9 88°; O1-C2-O14-C15 -5°; C2-O14-C15-F16 -83° | 0.007
5: O1-C2-C3-C4 -4°; C2-C3-C4-C5 84°; C6-C7-C8-F9 -30°; O1-C2-O14-C15 -4°; C2-O14-C15-F16 -83° | 0.013

**O=C(Cc1ccc(C(F)(F)F)cc1)OCS**

1: O1-C2-C3-C4 90°; C2-C3-C4-C5 -85°; C6-C7-C8-F9 -36°; O1-C2-O14-C15 -4°; C2-O14-C15-S16 -77° | 0.000
2: O1-C2-C3-C4 -83°; C2-C3-C4-C5 -112°; C6-C7-C8-F9 -71°; O1-C2-O14-C15 4°; C2-O14-C15-S16 77° | 0.003
3: O1-C2-C3-C4 -86°; C2-C3-C4-C5 79°; C6-C7-C8-F9 94°; O1-C2-O14-C15 1°; C2-O14-C15-S16 -78° | 0.006
4: O1-C2-C3-C4 -101°; C2-C3-C4-C5 -99°; C6-C7-C8-F9 -150°; O1-C2-O14-C15 1°; C2-O14-C15-S16 -79° | 0.006
5: O1-C2-C3-C4 -6°; C2-C3-C4-C5 -90°; C6-C7-C8-F9 152°; O1-C2-O14-C15 -2°; C2-O14-C15-S16 -77° | 0.020

**O=C(Cc1ccc(Cl)cc1)OCC(F)(F)F**

1: O1-C2-C3-C4 96°; C2-C3-C4-C5 88°; O1-C2-O11-C12 -3°; C2-O11-C12-C13 -179°; O11-C12-C13-F14 180° | 0.000
2: O1-C2-C3-C4 -95°; C2-C3-C4-C5 -96°; O1-C2-O11-C12 3°; C2-O11-C12-C13 179°; O11-C12-C13-F14 -180° | 0.001
3: O1-C2-C3-C4 -86°; C2-C3-C4-C5 -102°; O1-C2-O11-C12 -1°; C2-O11-C12-C13 -103°; O11-C12-C13-F14 -61° | 0.014
4: O1-C2-C3-C4 0°; C2-C3-C4-C5 -89°; O1-C2-O11-C12 0°; C2-O11-C12-C13 180°; O11-C12-C13-F14 60° | 0.030

**O=C(Cc1ccc(Cl)cc1)OCC1CCC1**

1: O1-C2-C3-C4 99°; C2-C3-C4-C5 -82°; O1-C2-O11-C12 -7°; C2-O11-C12-C13 -98°; O11-C12-C13-C14 -52° | 0.000
2: O1-C2-C3-C4 96°; C2-C3-C4-C5 95°; O1-C2-O11-C12 -8°; C2-O11-C12-C13 -79°; O11-C12-C13-C14 -62° | 0.030
3: O1-C2-C3-C4 93°; C2-C3-C4-C5 -81°; O1-C2-O11-C12 -12°; C2-O11-C12-C13 -97°; O11-C12-C13-C14 69° | 0.034
4: O1-C2-C3-C4 -104°; C2-C3-C4-C5 -95°; O1-C2-O11-C12 3°; C2-O11-C12-C13 170°; O11-C12-C13-C14 53° | 0.049
5: O1-C2-C3-C4 -99°; C2-C3-C4-C5 -95°; O1-C2-O11-C12 3°; C2-O11-C12-C13 173°; O11-C12-C13-C14 53° | 0.051